# Bond dissociation enthalpies of CC(C)(CN)CC(=O)O (calculated, isolated molecules, 298.15 K, ±2 kJ/mol)

| bond | radicals formed | bond dissociation enthalpy (kJ/mol) |
| --- | --- | --- |
| C-C | [CH3] + C[C](CN)CC(=O)O | 362.0 |
| C-C | C[C](C)CC(=O)O + [CH2]N | 337.7 |
| C-N | [CH2]C(C)(C)CC(=O)O + [NH2] | 369.8 |
| C-C | C[C](C)CN + [CH2]C(=O)O | 355.4 |
| C-C | [CH2]C(C)(C)CN + O=[C]O | 394.7 |
| C-O | CC(C)(CN)C[C]=O + [OH] | 460.5 |
| C-H | [CH2]C(C)(CN)CC(=O)O + [H] | 426.2 |
| C-H | CC(C)([CH]N)CC(=O)O + [H] | 390.2 |
| N-H | CC(C)(C[NH])CC(=O)O + [H] | 421.1 |
| C-H | CC(C)([CH]C(=O)O)CN + [H] | 405.3 |
| O-H | CC(C)(CN)CC([O])=O + [H] | 457.2 |